Tautomeric equilibria (computed, gas phase, 298.15 K, machine-learned potential, ±1.7 kJ/mol)

tautomer A	tautomer B	ΔH (A to B) (kJ/mol)	ΔG (A to B) (kJ/mol)
CC1COC(C(=O)O)C1	CC1COC(=C(O)O)C1	104.6	101.2
CC1COC(C=O)C1	CC1COC(=CO)C1	16.6	18.0
COC(=O)C1CCOC1	COC(O)=C1CCOC1	117.3	114.5
COC1CC(C=O)CO1	COC1CC(=CO)CO1	35.8	36.1
COC1COC(C=O)C1	COC1COC(=CO)C1	25.8	23.9
CSC1CC(C=O)CO1	CSC1CC(=CO)CO1	37.8	37.3